## Deprotonation enthalpy by substituent, calculated (isolated molecules, 298.15 K, machine-learned potential, ±0.5 kcal/mol)

{"substituent": "carboxy", "molecule": "COCOC(=O)NCC(=O)O", "product": "COCOC(=O)[N-]CC(=O)O", "deprotonation_enthalpy_kcal_per_mol": 336.7}
{"substituent": "methylsulfonyl", "molecule": "COCOC(=O)NCS(C)(=O)=O", "product": "COCOC(=O)[N-]CS(C)(=O)=O", "deprotonation_enthalpy_kcal_per_mol": 339.3}
{"substituent": "nitro", "molecule": "COCOC(=O)NC[N+](=O)[O-]", "product": "COCOC(=O)[N-]C[N+](=O)[O-]", "deprotonation_enthalpy_kcal_per_mol": 340.7}
{"substituent": "carbamoyl", "molecule": "COCOC(=O)NCC(N)=O", "product": "COCOC(=O)[N-]CC(N)=O", "deprotonation_enthalpy_kcal_per_mol": 345.7}
{"substituent": "mercapto", "molecule": "COCOC(=O)NCS", "product": "COCOC(=O)[N-]CS", "deprotonation_enthalpy_kcal_per_mol": 348.0}
{"substituent": "hydroxymethyl", "molecule": "COCOC(=O)NCCO", "product": "COCOC(=O)[N-]CCO", "deprotonation_enthalpy_kcal_per_mol": 349.0}
{"substituent": "formyl", "molecule": "COCOC(=O)NCC=O", "product": "COCOC(=O)[N-]CC=O", "deprotonation_enthalpy_kcal_per_mol": 349.7}
{"substituent": "fluoro", "molecule": "COCOC(=O)NCF", "product": "COCOC(=O)[N-]CF", "deprotonation_enthalpy_kcal_per_mol": 350.5}
{"substituent": "methylthio", "molecule": "COCOC(=O)NCSC", "product": "COCOC(=O)[N-]CSC", "deprotonation_enthalpy_kcal_per_mol": 350.8}
{"substituent": "hydroxy", "molecule": "COCOC(=O)NCO", "product": "COCOC(=O)[N-]CO", "deprotonation_enthalpy_kcal_per_mol": 350.8}
{"substituent": "acetoxy", "molecule": "COCOC(=O)NCOC(C)=O", "product": "COCOC(=O)[N-]COC(C)=O", "deprotonation_enthalpy_kcal_per_mol": 351.3}
{"substituent": "phenyl", "molecule": "COCOC(=O)NCc1ccccc1", "product": "COCOC(=O)[N-]Cc1ccccc1", "deprotonation_enthalpy_kcal_per_mol": 352.4}
{"substituent": "methoxy", "molecule": "COCNC(=O)OCOC", "product": "COC[N-]C(=O)OCOC", "deprotonation_enthalpy_kcal_per_mol": 353.0}
{"substituent": "amino", "molecule": "COCOC(=O)NCN", "product": "COCOC(=O)[N-]CN", "deprotonation_enthalpy_kcal_per_mol": 354.2}
{"substituent": "vinyl", "molecule": "C=CCNC(=O)OCOC", "product": "C=CC[N-]C(=O)OCOC", "deprotonation_enthalpy_kcal_per_mol": 354.8}
{"substituent": "tert-butyl", "molecule": "COCOC(=O)NCC(C)(C)C", "product": "COCOC(=O)[N-]CC(C)(C)C", "deprotonation_enthalpy_kcal_per_mol": 354.9}
{"substituent": "isopropyl", "molecule": "COCOC(=O)NCC(C)C", "product": "COCOC(=O)[N-]CC(C)C", "deprotonation_enthalpy_kcal_per_mol": 355.3}
{"substituent": "dimethylamino", "molecule": "COCOC(=O)NCN(C)C", "product": "COCOC(=O)[N-]CN(C)C", "deprotonation_enthalpy_kcal_per_mol": 355.5}
{"substituent": "H", "molecule": "CNC(=O)OCOC", "product": "C[N-]C(=O)OCOC", "deprotonation_enthalpy_kcal_per_mol": 356.2}
{"substituent": "methyl", "molecule": "CCNC(=O)OCOC", "product": "CC[N-]C(=O)OCOC", "deprotonation_enthalpy_kcal_per_mol": 356.9}